# Calculated geometry and vibrations of CCc1ncc2cncnc2n1, C8H8N4 (gas phase, Å, at the energy minimum)

Harmonic vibrations (cm^-1): 41, 80, 169, 194, 216, 305, 325, 391, 436, 469, 513, 554, 585, 642, 726, 769, 800, 812, 854, 925, 934, 950, 986, 996, 1020, 1084, 1104, 1109, 1185, 1243, 1276, 1312, 1327, 1357, 1383, 1391, 1408, 1430, 1467, 1483, 1494, 1507, 1520, 1590, 1632, 1652, 3045, 3067, 3118, 3130, 3140, 3149, 3154, 3194
Zero-point energy: 410.6 kJ/mol
Entropy at 298.15 K (vibrations below 60 cm^-1 counted as 60): 401.4 J/(mol K)
Rotational constants (GHz): 2.631, 0.626, 0.530

20
C8H8N4
C -1.928 2.671 0.264
C -1.877 1.382 1.084
C -0.724 0.532 0.654
N 0.512 0.989 1.043
C 1.543 0.288 0.653
C 1.404 -0.879 -0.130
C 2.459 -1.692 -0.587
N 2.247 -2.765 -1.311
C 0.941 -3.037 -1.589
N -0.127 -2.367 -1.226
C 0.098 -1.260 -0.476
N -0.974 -0.536 -0.072
H -0.999 3.228 0.373
H -2.074 2.446 -0.792
H -2.750 3.302 0.595
H -1.750 1.625 2.139
H -2.792 0.809 0.958
H 2.528 0.632 0.954
H 3.488 -1.444 -0.346
H 0.776 -3.924 -2.186